## Computed conformers of CN(C)c1[nH]cc(Oc2cnco2)c1OC(F)(F)F (gas phase, atoms numbered as in the SMILES, hydrogens last, from a machine-learned potential, ±0.4 kJ/mol)

conformer	shape	energy above the lowest (kJ/mol)
1	C1-N2-C4-N5 149°; C6-C7-O8-C9 -113°; C7-O8-C9-C10 6°; C7-C14-O15-C16 89°; C14-O15-C16-F17 63°	0.0
2	C1-N2-C4-N5 149°; C6-C7-O8-C9 -140°; C7-O8-C9-C10 -137°; C7-C14-O15-C16 89°; C14-O15-C16-F17 66°	2.3
3	C1-N2-C4-N5 80°; C6-C7-O8-C9 5°; C7-O8-C9-C10 -114°; C7-C14-O15-C16 -90°; C14-O15-C16-F17 -64°	3.6
4	C1-N2-C4-N5 3°; C6-C7-O8-C9 40°; C7-O8-C9-C10 9°; C7-C14-O15-C16 -92°; C14-O15-C16-F17 178°	8.3